**Computed isomers of C13H25N3O5S (gas phase, 298.15 K, machine-learned potential, ±0.014 eV)**

isomer: relative enthalpy (eV)
O=S(=O)(N[C@H]1CO1)[C@H]1CNCOC[C@@H]1CC[C@@H]1NCCCO1: 0.000
O=S(=O)(N[C@H]1CO1)[C@H]1CNCOC[C@@H]1CC[C@H]1NCCCO1: 0.010
O=S(=O)(N[C@H]1CO1)[C@H]1CNCOC[C@H]1CC[C@@H]1NCCCO1: 0.141
O=S(=O)(N[C@H]1CO1)[C@@H]1CNCOC[C@H]1CC[C@H]1NCCCO1: 0.147